# Calculated conformers (gas phase, atoms numbered as in the SMILES, hydrogens last, machine-learned potential, ±0.004 eV)

## C[C@@H]1CS[C@H](C(=O)O[C@@H]2OCOCC[C@@H]2C(N)=O)O[C@H]2C[C@@H]2C1

| conformer | shape | relative energy (eV) |
| --- | --- | --- |
| 1 | S4-C5-C6-O7 -105°; C5-C6-O8-C9 -178°; C6-O8-C9-O10 -141°; C14-C15-C16-N17 156°; C15-C16-N17-H39 169° | 0.000 |
| 2 | S4-C5-C6-O7 118°; C5-C6-O8-C9 -177°; C6-O8-C9-O10 -160°; C14-C15-C16-N17 135°; C15-C16-N17-H39 167° | 0.122 |

## C[C@@H]1CS[C@@H](C(N)=O)[C@@]1(COc1ccc(N(C)C)cn1)C(F)F

| conformer | shape | relative energy (eV) |
| --- | --- | --- |
| 1 | S4-C5-C6-N7 23°; C5-C6-N7-H31 -176°; C5-C9-C10-O11 64°; C9-C10-O11-C12 179°; C10-O11-C12-C13 180° | 0.000 |
| 2 | S4-C5-C6-N7 -90°; C5-C6-N7-H31 173°; C5-C9-C10-O11 55°; C9-C10-O11-C12 180°; C10-O11-C12-C13 180° | 0.050 |
| 3 | S4-C5-C6-N7 24°; C5-C6-N7-H31 8°; C5-C9-C10-O11 -177°; C9-C10-O11-C12 179°; C10-O11-C12-C13 175° | 0.086 |
| 4 | S4-C5-C6-N7 22°; C5-C6-N7-H31 -180°; C5-C9-C10-O11 -172°; C9-C10-O11-C12 179°; C10-O11-C12-C13 176° | 0.114 |
| 5 | S4-C5-C6-N7 -137°; C5-C6-N7-H31 -22°; C5-C9-C10-O11 172°; C9-C10-O11-C12 179°; C10-O11-C12-C13 -177° | 0.154 |

## C[C@@H]1CS[C@@H](C(N)=O)[C@]1(COc1ccc(N(C)C)cn1)C(F)F

| conformer | shape | relative energy (eV) |
| --- | --- | --- |
| 1 | S4-C5-C6-N7 19°; C5-C6-N7-H31 175°; C5-C9-C10-O11 -73°; C9-C10-O11-C12 156°; C10-O11-C12-C13 -171° | 0.000 |
| 2 | S4-C5-C6-N7 7°; C5-C6-N7-H31 178°; C5-C9-C10-O11 171°; C9-C10-O11-C12 -119°; C10-O11-C12-C13 178° | 0.012 |
| 3 | S4-C5-C6-N7 7°; C5-C6-N7-H31 4°; C5-C9-C10-O11 167°; C9-C10-O11-C12 -177°; C10-O11-C12-C13 -176° | 0.033 |
| 4 | S4-C5-C6-N7 -99°; C5-C6-N7-H31 6°; C5-C9-C10-O11 -165°; C9-C10-O11-C12 177°; C10-O11-C12-C13 180° | 0.123 |
| 5 | S4-C5-C6-N7 29°; C5-C6-N7-H31 -8°; C5-C9-C10-O11 169°; C9-C10-O11-C12 176°; C10-O11-C12-C13 -177° | 0.127 |

## C[C@@H]1CS[C@H](C(N)=O)[C@@]1(COc1ccc(N(C)C)cn1)C(F)F

| conformer | shape | relative energy (eV) |
| --- | --- | --- |
| 1 | S4-C5-C6-N7 -9°; C5-C6-N7-H31 -172°; C5-C9-C10-O11 -54°; C9-C10-O11-C12 165°; C10-O11-C12-C13 17° | 0.000 |
| 2 | S4-C5-C6-N7 137°; C5-C6-N7-H31 170°; C5-C9-C10-O11 56°; C9-C10-O11-C12 -178°; C10-O11-C12-C13 -179° | 0.079 |
| 3 | S4-C5-C6-N7 -24°; C5-C6-N7-H31 174°; C5-C9-C10-O11 -176°; C9-C10-O11-C12 179°; C10-O11-C12-C13 178° | 0.089 |
| 4 | S4-C5-C6-N7 147°; C5-C6-N7-H31 -19°; C5-C9-C10-O11 76°; C9-C10-O11-C12 -166°; C10-O11-C12-C13 171° | 0.121 |
| 5 | S4-C5-C6-N7 128°; C5-C6-N7-H31 170°; C5-C9-C10-O11 173°; C9-C10-O11-C12 -178°; C10-O11-C12-C13 178° | 0.124 |

## C[C@@H]1CS[C@@H](CN)C1

| conformer | shape | relative energy (eV) |
| --- | --- | --- |
| 1 | S4-C5-C6-N7 -56°; C5-C6-N7-H18 -59° | 0.000 |
| 2 | S4-C5-C6-N7 65°; C5-C6-N7-H18 177° | 0.008 |
| 3 | S4-C5-C6-N7 61°; C5-C6-N7-H18 -65° | 0.015 |
| 4 | S4-C5-C6-N7 -174°; C5-C6-N7-H18 -171° | 0.027 |
| 5 | S4-C5-C6-N7 -171°; C5-C6-N7-H18 -59° | 0.042 |

## C[C@@H]1CS[C@@](CO)(OC(=O)[C@@H]2C[C@@H](Cl)C[C@@H]2N(O)/C=N\O)S1

| conformer | shape | relative energy (eV) |
| --- | --- | --- |
| 1 | S4-C5-C6-O7 179°; C5-C6-O7-H31 -90°; S4-C5-O8-C9 -65°; C5-O8-C9-O10 4°; O8-C9-C11-C12 -151° | 0.000 |
| 2 | S4-C5-C6-O7 -171°; C5-C6-O7-H31 74°; S4-C5-O8-C9 -54°; C5-O8-C9-O10 6°; O8-C9-C11-C12 -165°; hydrogen bond O18-H···O7 1.84 Å | 0.008 |
| 3 | S4-C5-C6-O7 40°; C5-C6-O7-H31 51°; S4-C5-O8-C9 -56°; C5-O8-C9-O10 -13°; O8-C9-C11-C12 55°; hydrogen bond O7-H···O10 1.85 Å | 0.023 |
| 4 | S4-C5-C6-O7 -51°; C5-C6-O7-H31 61°; S4-C5-O8-C9 -179°; C5-O8-C9-O10 -2°; O8-C9-C11-C12 35°; hydrogen bond O18-H···O10 2.08 Å | 0.129 |
| 5 | S4-C5-C6-O7 61°; C5-C6-O7-H31 -68°; S4-C5-O8-C9 178°; C5-O8-C9-O10 3°; O8-C9-C11-C12 -151°; hydrogen bond O18-H···O21 1.88 Å | 0.154 |